Enthalpies of isomers of C7H13NO (calculated, gas phase, 298.15 K, ±0.8 kJ/mol)

isomer: relative enthalpy (kJ/mol)
- C=CCO/C=C/N(C)C: 0.0
- C=CCO/C=C\N(C)C: 3.7